**Electron affinities of radicals (calculated, gas phase, 298.15 K, from a machine-learned potential, ±0.5 kcal/mol)**

| radical | anion | electron affinity (kcal/mol) |
| --- | --- | --- |
| CN(C)[CH]C(=O)CF | CN(C)[CH-]C(=O)CF | 31.1 |
| CN(C)CC(=O)[CH]F | CN(C)CC(=O)[CH-]F | 43.9 |